Calculated geometry (gas phase, Å, at the energy minimum)

OCCC[C@H](O)[C@@H](O)C(F)(F)F, C6H11F3O3

Rotational constants (GHz): 1.712, 0.498, 0.462

23
OCCC[C@H](O)[C@@H](O)C(F)(F)F C6H11F3O3
O -1.5840 -0.5362 1.9804
C -0.5015 -1.4539 2.1678
C -0.1033 -2.0002 0.8126
C 0.7088 -1.0478 -0.0620
C 0.0657 0.3173 -0.2900
O -1.2877 0.2013 -0.6952
C 0.7823 1.0471 -1.4253
O 0.4010 0.5424 -2.6743
C 0.5691 2.5557 -1.3878
F -0.7000 2.9097 -1.5779
F 1.2998 3.1611 -2.3259
F 0.9563 3.0551 -0.2012
H -1.8102 -0.1383 2.8219
H -0.8242 -2.2689 2.8181
H 0.3433 -0.9463 2.6428
H 0.4835 -2.9063 0.9708
H -1.0121 -2.3039 0.2908
H 1.6924 -0.8863 0.3885
H 0.8707 -1.5174 -1.0340
H 0.1319 0.9167 0.6202
H -1.7916 0.0034 0.1024
H 1.8594 0.9068 -1.3238
H -0.5496 0.3887 -2.6187

OCCC[C@H](O)[C@H](O)Cc1ccccc1, C12H18O3

Rotational constants (GHz): 0.923, 0.306, 0.252

33
OCCC[C@H](O)[C@H](O)Cc1ccccc1 C12H18O3
O 0.3044 2.3333 -3.8338
C 1.2351 1.8784 -2.8638
C 1.1272 0.3835 -2.6201
C 2.1444 -0.1467 -1.6133
C 2.0682 0.4796 -0.2325
O 3.0278 -0.1879 0.5698
C 0.6931 0.4037 0.4209
O 0.8786 0.9932 1.7045
C 0.1495 -1.0193 0.5402
C -1.1524 -1.0401 1.2920
C -2.3462 -0.7037 0.6492
C -3.5456 -0.6645 1.3490
C -3.5700 -0.9572 2.7098
C -2.3897 -1.2920 3.3615
C -1.1898 -1.3326 2.6556
H 0.4974 1.8909 -4.6624
H 2.2590 2.1362 -3.1544
H 1.0021 2.4395 -1.9604
H 1.2815 -0.1326 -3.5717
H 0.1063 0.1545 -2.3074
H 2.0327 -1.2261 -1.5039
H 3.1562 0.0202 -1.9875
H 2.3254 1.5433 -0.2922
H 2.9224 0.1622 1.4598
H -0.0118 1.0101 -0.1594
H 0.0691 0.8742 2.2096
H 0.8954 -1.6347 1.0432
H -0.0002 -1.4244 -0.4616
H -2.3341 -0.4761 -0.4097
H -4.4606 -0.4080 0.8341
H -4.5026 -0.9279 3.2548
H -2.4001 -1.5257 4.4168
H -0.2727 -1.6032 3.1634

OCCC[C@H](O)[C@@H](O)Cc1ccccc1, C12H18O3

Rotational constants (GHz): 1.149, 0.302, 0.277

33
OCCC[C@H](O)[C@@H](O)Cc1ccccc1 C12H18O3
O 0.4352 -1.5298 3.0639
C 0.3846 -0.2775 3.7158
C 0.1650 0.8961 2.7721
C -1.2459 1.0435 2.1972
C -1.7447 -0.0049 1.2145
O -2.0697 -1.1964 1.9329
C -0.7834 -0.3497 0.0904
O -1.4677 -1.3516 -0.6615
C -0.4362 0.8505 -0.7854
C 0.4392 0.4438 -1.9386
C -0.1093 0.1639 -3.1900
C 0.6969 -0.2654 -4.2405
C 2.0641 -0.4230 -4.0495
C 2.6216 -0.1498 -2.8040
C 1.8138 0.2785 -1.7579
H -0.4539 -1.6902 2.7198
H -0.3915 -0.2739 4.4896
H 1.3458 -0.1574 4.2139
H 0.3795 1.8103 3.3322
H 0.9092 0.8417 1.9738
H -1.9664 1.0707 3.0180
H -1.3170 2.0119 1.6979
H -2.6620 0.3747 0.7500
H -2.2864 -1.8536 1.2626
H 0.1289 -0.7745 0.5194
H -0.8777 -1.6666 -1.3513
H 0.0773 1.5978 -0.1788
H -1.3625 1.2948 -1.1549
H -1.1735 0.2899 -3.3414
H 0.2569 -0.4733 -5.2056
H 2.6921 -0.7532 -4.8647
H 3.6847 -0.2673 -2.6491
H 2.2529 0.4900 -0.7906

OCCC[C@H](O)C(O)O, C5H12O4

Rotational constants (GHz): 2.437, 1.168, 1.108

21
OCCC[C@H](O)C(O)O C5H12O4
O 0.8149 0.8300 -1.7403
C -0.2526 -0.0094 -2.1746
C -0.6986 -1.0097 -1.1242
C -1.3354 -0.4285 0.1402
C -0.5228 0.4590 1.0820
O -0.2343 1.7491 0.5801
C 0.7548 -0.1520 1.6535
O 1.3534 0.7462 2.5297
O 1.6571 -0.4721 0.5976
H 1.3965 0.2973 -1.1819
H -1.0722 0.6579 -2.4424
H 0.0517 -0.5455 -3.0763
H -1.4450 -1.6526 -1.5970
H 0.1430 -1.6522 -0.8647
H -1.7012 -1.2656 0.7411
H -2.2158 0.1543 -0.1410
H -1.1524 0.6316 1.9573
H 0.1737 1.6382 -0.2977
H 0.5343 -1.0554 2.2249
H 1.2273 1.6161 2.1259
H 2.5236 -0.5365 1.0080

C#CC(=O)/C=C\[C@H](O)B(O)O, C6H7BO4

Rotational constants (GHz): 2.425, 0.586, 0.511

18
C#CC(=O)/C=C\[C@H](O)B(O)O C6H7BO4
C -1.8727 -3.1644 2.3105
C -1.5057 -2.2144 1.6642
C -1.0387 -1.0678 0.9035
O -1.8077 -0.4553 0.1750
C 0.3780 -0.7272 1.0712
C 1.0858 -0.0215 0.1719
C 0.6367 0.5617 -1.1267
O 1.7511 0.6770 -2.0210
B 0.0531 2.0487 -0.9217
O 0.7629 3.1008 -1.3886
O -1.1191 2.2603 -0.2910
H -2.2154 -3.9988 2.8722
H 0.8681 -1.1213 1.9503
H 2.1337 0.1576 0.3884
H -0.1557 -0.0516 -1.5662
H 2.0436 -0.1999 -2.2749
H 1.5464 2.7924 -1.8522
H -1.5443 1.4235 -0.0647